# Enthalpies of homolysis (calculated, isolated molecules, 298.15 K, from a machine-learned potential, ±2 kJ/mol)

## COCNCOC

bond: radicals formed, enthalpy of homolysis (kJ/mol)
C-O: [CH3] + COCNC[O], 345.6
C-O: C[O] + [CH2]NCOC, 347.6
C-N: [CH2]OC + COC[NH], 354.3
C-H: [CH2]OCNCOC + [H], 402.3
C-H: CO[CH]NCOC + [H], 394.6
N-H: COC[N]COC + [H], 410.8

## N#COCC(OC(F)(F)F)C1CCCNCC1

C-O: [C]#N + [O]CC(OC(F)(F)F)C1CCCNCC1, 450.6
C-O: N#C[O] + [CH2]C(OC(F)(F)F)C1CCCNCC1, 272.5
C-C: [CH2]OC#N + FC(F)(F)O[CH]C1CCCNCC1, 372.9
C-O: N#COC[CH]C1CCCNCC1 + [O]C(F)(F)F, 403.3
C-O: N#COCC([O])C1CCCNCC1 + F[C](F)F, 435.3
C-F: N#COCC(O[C](F)F)C1CCCNCC1 + [F], 535.7
C-C: N#COC[CH]OC(F)(F)F + [CH]1CCCNCC1, 354.6
C-H: N#CO[CH]C(OC(F)(F)F)C1CCCNCC1 + [H], 417.2
C-H: N#COC[C](OC(F)(F)F)C1CCCNCC1 + [H], 405.9
C-H: N#COCC(OC(F)(F)F)[C]1CCCNCC1 + [H], 390.5
C-H: N#COCC(OC(F)(F)F)C1[CH]CCNCC1 + [H], 411.0
C-H: N#COCC(OC(F)(F)F)C1C[CH]CNCC1 + [H], 404.1
C-H: N#COCC(OC(F)(F)F)C1CC[CH]NCC1 + [H], 373.8
N-H: N#COCC(OC(F)(F)F)C1CCC[N]CC1 + [H], 392.4
C-H: N#COCC(OC(F)(F)F)C1C[CH]NCCC1 + [H], 373.1
C-H: N#COCC(OC(F)(F)F)C1[CH]CNCCC1 + [H], 402.6

## CC(=O)Nc1cccc(C(=O)CC(N)=O)c1

C-C: [CH3] + NC(=O)CC(=O)c1cccc(N[C]=O)c1, 370.0
C-N: C[C]=O + [NH]c1cccc(C(=O)CC(N)=O)c1, 352.6
C-N: CC([NH])=O + NC(=O)CC(=O)c1c[c]ccc1, 462.3
C-C: CC(=O)Nc1c[c]ccc1 + NC(=O)C[C]=O, 418.7
C-C: CC(=O)Nc1cccc([C]=O)c1 + [CH2]C(N)=O, 344.0
C-C: [CH2]C(=O)c1cccc(NC(C)=O)c1 + N[C]=O, 345.2
C-N: CC(=O)Nc1cccc(C(=O)C[C]=O)c1 + [NH2], 424.4
C-H: [CH2]C(=O)Nc1cccc(C(=O)CC(N)=O)c1 + [H], 409.7
N-H: CC(=O)[N]c1cccc(C(=O)CC(N)=O)c1 + [H], 408.7
C-H: CC(=O)Nc1[c]ccc(C(=O)CC(N)=O)c1 + [H], 474.5
C-H: CC(=O)Nc1c[c]cc(C(=O)CC(N)=O)c1 + [H], 471.6
C-H: CC(=O)Nc1cc[c]c(C(=O)CC(N)=O)c1 + [H], 473.3
C-H: CC(=O)Nc1cccc(C(=O)[CH]C(N)=O)c1 + [H], 382.6
N-H: CC(=O)Nc1cccc(C(=O)CC([NH])=O)c1 + [H], 478.6
C-H: CC(=O)Nc1[c]c(C(=O)CC(N)=O)ccc1 + [H], 464.4

## NC(=O)c1ccc(Cl)nn1

C-N: [NH2] + O=[C]c1ccc(Cl)nn1, 445.6
C-C: N[C]=O + Clc1cc[c]nn1, 426.4
C-Cl: NC(=O)c1cc[c]nn1 + [Cl], 389.8
N-H: [NH]C(=O)c1ccc(Cl)nn1 + [H], 490.7
C-H: NC(=O)c1[c]cc(Cl)nn1 + [H], 480.6
C-H: NC(=O)c1c[c]c(Cl)nn1 + [H], 474.5

## C1CC2CCOCC2C1

C-H: [CH]1CC2CCOCC2C1 + [H], 401.9
C-H: [CH]1CCC2COCCC12 + [H], 405.2
C-H: C1C[C]2CCOCC2C1 + [H], 398.0
C-H: [CH]1COCC2CCCC12 + [H], 416.5
C-H: [CH]1CC2CCCC2CO1 + [H], 403.2
C-H: [CH]1OCCC2CCCC12 + [H], 401.1
C-H: C1C[C]2COCCC2C1 + [H], 403.0
C-H: [CH]1CCC2CCOCC12 + [H], 405.9

## CC(=O)CCC(=O)OC(C)CCO

C-C: [CH3] + CC(CCO)OC(=O)CC[C]=O, 364.9
C-C: C[C]=O + [CH2]CC(=O)OC(C)CCO, 356.9
C-C: [CH2]C(C)=O + [CH2]C(=O)OC(C)CCO, 344.4
C-C: [CH2]CC(C)=O + CC(CCO)O[C]=O, 400.4
C-O: CC(=O)CC[C]=O + CC([O])CCO, 433.6
C-O: CC(=O)CCC([O])=O + C[CH]CCO, 396.4
C-C: CC(=O)CCC(=O)O[CH]CCO + [CH3], 381.8
C-C: C[CH]OC(=O)CCC(C)=O + [CH2]CO, 386.6
C-C: [CH2]C(C)OC(=O)CCC(C)=O + [CH2]O, 378.9
C-O: [CH2]CC(C)OC(=O)CCC(C)=O + [OH], 405.8
C-H: [CH2]C(=O)CCC(=O)OC(C)CCO + [H], 403.5
C-H: CC(=O)[CH]CC(=O)OC(C)CCO + [H], 394.7
C-H: CC(=O)C[CH]C(=O)OC(C)CCO + [H], 412.3
C-H: C[C](CCO)OC(=O)CCC(C)=O + [H], 419.1
C-H: [CH2]C(CCO)OC(=O)CCC(C)=O + [H], 430.8
C-H: CC(=O)CCC(=O)OC(C)[CH]CO + [H], 421.9
C-H: CC(=O)CCC(=O)OC(C)C[CH]O + [H], 403.2
O-H: CC(=O)CCC(=O)OC(C)CC[O] + [H], 449.5